Enthalpies of homolysis, computed (isolated molecules, 298.15 K, some bonds left out, machine-learned potential, ±1.9 kJ/mol)

C=CC(O)S(C)=O:

bond	radicals formed	enthalpy of homolysis (kJ/mol)
C-H	[CH]=CC(O)S(C)=O + hydrogen atom, [H]	469
C-H	C=[C]C(O)S(C)=O + hydrogen atom, [H]	462
C-H	[CH2]S(=O)C(O)C=C + hydrogen atom, [H]	427
C-C	vinyl radical, [CH]=C + CS(=O)[CH]O	403
C-O	C=C[CH]S(C)=O + hydroxyl radical, [OH]	352
C-H	C=C[C](O)S(C)=O + hydrogen atom, [H]	337
C-S	C=CC(O)[S]=O + methyl radical, [CH3]	239
C-S	C=C[CH]O + C[S]=O	161

CC(=O)NC1COC1=O:

bond	radicals formed	enthalpy of homolysis (kJ/mol)
N-H	CC(=O)[N]C1COC1=O + hydrogen atom, [H]	446
C-H	CC(=O)NC1[CH]OC1=O + hydrogen atom, [H]	430
C-H	[CH2]C(=O)NC1COC1=O + hydrogen atom, [H]	412
C-N	acetyl radical, C[C]=O + [NH]C1COC1=O	398
C-N	CC([NH])=O + O=C1[CH]CO1	394
C-C	methyl radical, [CH3] + O=[C]NC1COC1=O	378
C-H	CC(=O)N[C]1COC1=O + hydrogen atom, [H]	373

CSCS(N)(=O)=O:

bond	radicals formed	enthalpy of homolysis (kJ/mol)
N-H	CSCS([NH])(=O)=O + hydrogen atom, [H]	454
C-H	[CH2]SCS(N)(=O)=O + hydrogen atom, [H]	401
C-H	CS[CH]S(N)(=O)=O + hydrogen atom, [H]	391
N-S	CSC[S](=O)=O + amino radical, [NH2]	325
C-S	methyl radical, [CH3] + NS(=O)(=O)C[S]	318
C-S	C[S] + [CH2]S(N)(=O)=O	316
C-S	[CH2]SC + N[S](=O)=O	281

CCC(C)C(=O)OC:

bond	radicals formed	enthalpy of homolysis (kJ/mol)
C-H	[CH2]C(CC)C(=O)OC + hydrogen atom, [H]	427
C-H	[CH2]CC(C)C(=O)OC + hydrogen atom, [H]	425
C-O	CCC(C)[C]=O + methoxy radical, C[O]	420
C-H	C[CH]C(C)C(=O)OC + hydrogen atom, [H]	417
C-H	[CH2]OC(=O)C(C)CC + hydrogen atom, [H]	415
C-C	C[CH]CC + CO[C]=O	386
C-H	CC[C](C)C(=O)OC + hydrogen atom, [H]	381
C-C	methyl radical, [CH3] + [CH2]C(C)C(=O)OC	378
C-O	CCC(C)C([O])=O + methyl radical, [CH3]	366
C-C	CC[CH]C(=O)OC + methyl radical, [CH3]	349
C-C	ethyl radical, [CH2]C + C[CH]C(=O)OC	342

NC(=O)CN=CCCl:

bond	radicals formed	enthalpy of homolysis (kJ/mol)
N-H	[NH]C(=O)CN=CCCl + hydrogen atom, [H]	486
C-N	amino radical, [NH2] + O=[C]CN=CCCl	427
C-H	NC(=O)CN=[C]CCl + hydrogen atom, [H]	420
C-C	[CH]=NCC(N)=O + [CH2]Cl	370
C-H	NC(=O)CN=C[CH]Cl + hydrogen atom, [H]	362
C-H	NC(=O)[CH]N=CCCl + hydrogen atom, [H]	351
C-C	N[C]=O + [CH2]N=CCCl	319
C-N	[CH2]C(N)=O + [N]=CCCl	312
C-Cl	[CH2]C=NCC(N)=O + chlorine atom, [Cl]	298

CC(=O)OCSCCO:

bond	radicals formed	enthalpy of homolysis (kJ/mol)
O-H	CC(=O)OCSCC[O] + hydrogen atom, [H]	450
C-H	[CH2]C(=O)OCSCCO + hydrogen atom, [H]	415
C-H	CC(=O)OCS[CH]CO + hydrogen atom, [H]	405
C-O	[CH2]CSCOC(C)=O + hydroxyl radical, [OH]	400
C-H	CC(=O)O[CH]SCCO + hydrogen atom, [H]	400
C-C	methyl radical, [CH3] + O=[C]OCSCCO	398
C-O	acetyl radical, C[C]=O + [O]CSCCO	397
C-H	CC(=O)OCSC[CH]O + hydrogen atom, [H]	380
C-C	[CH2]SCOC(C)=O + [CH2]O	343
C-O	CC([O])=O + [CH2]SCCO	339
C-S	CC(=O)OC[S] + [CH2]CO	317
C-S	[CH2]OC(C)=O + OCC[S]	306